Enthalpies of homolysis (computed, isolated molecules, 298.15 K, ±2 kJ/mol):

COC=CC[SiH3]

bond	radicals formed	enthalpy of homolysis (kJ/mol)
C-O	[CH3] + [O]C=CC[SiH3]	240.8
C-O	C[O] + [CH]=CC[SiH3]	418.1
C-C	[CH]=COC + [CH2][SiH3]	414.0
C-Si	[CH2]C=COC + [SiH3]	297.1
C-H	[CH2]OC=CC[SiH3] + [H]	405.7
C-H	CO[C]=CC[SiH3] + [H]	456.7
C-H	COC=[C]C[SiH3] + [H]	452.0
C-H	COC=C[CH][SiH3] + [H]	350.0
Si-H	COC=CC[SiH2] + [H]	385.3

COC(=O)c1nc(C#N)cc(C2CC2)n1

bond	radicals formed	enthalpy of homolysis (kJ/mol)
C-O	[CH3] + N#Cc1cc(C2CC2)nc(C([O])=O)n1	365.6
C-O	C[O] + N#Cc1cc(C2CC2)nc([C]=O)n1	415.9
C-C	CO[C]=O + N#Cc1cc(C2CC2)n[c]n1	410.0
C-C	COC(=O)c1n[c]cc(C2CC2)n1 + [C]#N	518.3
C-C	COC(=O)c1n[c]cc(C#N)n1 + [CH]1CC1	477.4
C-H	[CH2]OC(=O)c1nc(C#N)cc(C2CC2)n1 + [H]	415.7
C-H	COC(=O)c1nc(C#N)[c]c(C2CC2)n1 + [H]	484.4
C-H	COC(=O)c1nc(C#N)cc([C]2CC2)n1 + [H]	429.6
C-H	COC(=O)c1nc(C#N)cc(C2[CH]C2)n1 + [H]	457.9